**Conformers, calculated (isolated molecules, atoms numbered as in the SMILES, hydrogens last, machine-learned potential, ±0.004 eV)**

CCc1cc(S[C@@H](C)c2ccccc2)ccc1C(C)C:

conformer,shape,relative energy (eV)
1,C1-C2-C3-C4 -97°; C4-C5-S6-C7 97°; C5-S6-C7-C8 -179°; S6-C7-C9-C10 110°; C16-C17-C18-C19 58°,0.000
2,C1-C2-C3-C4 100°; C4-C5-S6-C7 94°; C5-S6-C7-C8 -176°; S6-C7-C9-C10 107°; C16-C17-C18-C19 67°,0.025
3,C1-C2-C3-C4 99°; C4-C5-S6-C7 84°; C5-S6-C7-C8 177°; S6-C7-C9-C10 -69°; C16-C17-C18-C19 64°,0.026
4,C1-C2-C3-C4 100°; C4-C5-S6-C7 97°; C5-S6-C7-C8 -69°; S6-C7-C9-C10 -104°; C16-C17-C18-C19 65°,0.056
5,C1-C2-C3-C4 -4°; C4-C5-S6-C7 88°; C5-S6-C7-C8 -75°; S6-C7-C9-C10 81°; C16-C17-C18-C19 84°,0.092

CCc1cc(SCCO)c(S(=O)(=O)NC(=O)OC)c(O)n1:

conformer,shape,relative energy (eV)
1,C1-C2-C3-C4 108°; C4-C5-S6-C7 60°; C5-S6-C7-C8 86°; S6-C7-C8-O9 -65°; C7-C8-O9-H32 87°; hydrogen bond O9-H···O13 1.96 Å; hydrogen bond O20-H···O12 1.71 Å,0.000
2,C1-C2-C3-C4 -111°; C4-C5-S6-C7 -18°; C5-S6-C7-C8 -168°; S6-C7-C8-O9 -177°; C7-C8-O9-H32 178°; hydrogen bond O20-H···O13 1.74 Å,0.100
3,C1-C2-C3-C4 -109°; C4-C5-S6-C7 -64°; C5-S6-C7-C8 -69°; S6-C7-C8-O9 -180°; C7-C8-O9-H32 -180°; hydrogen bond O20-H···O12 1.72 Å,0.117
4,C1-C2-C3-C4 -177°; C4-C5-S6-C7 -93°; C5-S6-C7-C8 52°; S6-C7-C8-O9 54°; C7-C8-O9-H32 58°; hydrogen bond O20-H···O12 1.72 Å,0.132
5,C1-C2-C3-C4 -166°; C4-C5-S6-C7 -102°; C5-S6-C7-C8 33°; S6-C7-C8-O9 -72°; C7-C8-O9-H32 -39°; hydrogen bond O9-H···O12 2.26 Å; hydrogen bond O20-H···O13 1.73 Å,0.151